**Bond strengths, computed (gas phase, 298.15 K, some bonds left out, machine-learned potential, ±1.9 kJ/mol)**

C#CCNC(=O)C(N)S

bond,radicals formed,bond dissociation enthalpy (kJ/mol)
C-S,C#CCNC(=O)[CH]N + [SH],253
C-N,C#CCNC(=O)[CH]S + [NH2],329
C-C,C#CCN[C]=O + N[CH]S,332
C-H,C#CCNC(=O)[C](N)S + [H],334
C-H,C#C[CH]NC(=O)C(N)S + [H],343
C-N,C#C[CH2] + [NH]C(=O)C(N)S,357
S-H,C#CCNC(=O)C(N)[S] + [H],373
C-N,C#CC[NH] + NC(S)[C]=O,416
N-H,C#CCNC(=O)C([NH])S + [H],421
N-H,C#CC[N]C(=O)C(N)S + [H],464
C-C,[C]#C + [CH2]NC(=O)C(N)S,484
C-H,[C]#CCNC(=O)C(N)S + [H],560

CC(Br)=[N+]=[N-]

bond,radicals formed,bond dissociation enthalpy (kJ/mol)
C-H,[CH2]C(Br)=[N+]=[N-] + [H],308
C-C,[CH3] + [N-]=[N+]=[C]Br,346

FC(F)(F)COCBr

bond,radicals formed,bond dissociation enthalpy (kJ/mol)
C-Br,[CH2]OCC(F)(F)F + [Br],289
C-O,[CH2]C(F)(F)F + [O]CBr,353
C-O,[O]CC(F)(F)F + [CH2]Br,363
C-C,F[C](F)F + [CH2]OCBr,398
C-H,FC(F)(F)CO[CH]Br + [H],408
C-H,FC(F)(F)[CH]OCBr + [H],412
C-F,[F] + F[C](F)COCBr,530